# Calculated electron affinities of radicals (gas phase, 298.15 K, from a machine-learned potential, ±2 kJ/mol)

| radical | anion | electron affinity (kJ/mol) |
| --- | --- | --- |
| [C]#Cc1cocc1OC | [C-]#Cc1cocc1OC | 303.5 |